## Calculated vibrations of COC(=O)c1ccc(NC(=O)c2cccc3c2SCO3)cc1, C16H13NO4S (isolated molecules, harmonic)

Harmonic vibrations (cm^-1): 21, 25, 46, 60, 65, 89, 106, 130, 158, 163, 174, 190, 205, 229, 287, 311, 326, 348, 365, 393, 418, 430, 486, 494, 519, 520, 536, 557, 606, 625, 641, 665, 707, 714, 736, 756, 767, 785, 814, 818, 846, 847, 878, 880, 921, 975, 979, 985, 992, 1003, 1008, 1037, 1046, 1075, 1103, 1133, 1146, 1159, 1186, 1187, 1196, 1225, 1237, 1258, 1275, 1294, 1321, 1329, 1338, 1354, 1363, 1437, 1457, 1479, 1496, 1498, 1508, 1508, 1551, 1572, 1615, 1642, 1645, 1660, 1743, 1774, 3045, 3065, 3147, 3160, 3172, 3179, 3200, 3212, 3215, 3217, 3221, 3258, 3575
Zero-point energy: 166.0 kcal/mol
Entropy at 298.15 K (vibrations below 60 cm^-1 counted as 60): 597.3 J/(mol K)
Rotational constants (GHz): 0.763, 0.100, 0.090